# Bond lengths and angles of OB(O)[C@@H]1NC[C@]2(F)CCCCC[C@H]12, calculated (isolated molecules, atoms numbered as in the SMILES, hydrogens last)

bond	length (Å)
O1-B2	1.362
B2-O3	1.360
B2-C4	1.580
C4-N5	1.477
N5-C6	1.463
C6-C7	1.534
C7-F8	1.410
C7-C9	1.518
C9-C10	1.528
C10-C11	1.522
C11-C12	1.522
C12-C13	1.530
C13-C14	1.531
C14-C4	1.548
C14-C7	1.548
O1-H15	0.963
O3-H16	0.960
C4-H17	1.100
N5-H18	1.013
C6-H19	1.089
C6-H20	1.095
C9-H21	1.092
C9-H22	1.092
C10-H23	1.093
C10-H24	1.091
C11-H25	1.095
C11-H26	1.092
C12-H27	1.091
C12-H28	1.091
C13-H29	1.094
C13-H30	1.092
C14-H31	1.090

angle	value (degrees)
O1-B2-O3	119.7
O1-B2-C4	120.8
O3-B2-C4	119.5
B2-C4-N5	111.3
B2-C4-C14	116.7
N5-C4-C14	102.6
C4-N5-C6	104.5
N5-C6-C7	104.6
C6-C7-F8	106.9
C6-C7-C9	113.9
C6-C7-C14	105.4
F8-C7-C9	104.9
F8-C7-C14	106.9
C9-C7-C14	118.2